# Calculated geometry and vibrations (gas phase, Å, at the energy minimum)

## C=C(C)[C@@H](c1ccccc1)c1ccncc1, C15H15N

Harmonic vibrations (cm^-1): 28, 38, 65, 73, 96, 134, 174, 236, 246, 283, 306, 340, 385, 412, 450, 470, 503, 565, 618, 626, 652, 678, 714, 718, 756, 768, 813, 855, 864, 888, 889, 910, 929, 939, 981, 992, 997, 1004, 1008, 1010, 1020, 1031, 1051, 1070, 1093, 1101, 1109, 1173, 1200, 1207, 1216, 1242, 1247, 1271, 1289, 1331, 1340, 1366, 1376, 1414, 1444, 1451, 1486, 1488, 1502, 1530, 1531, 1607, 1632, 1644, 1652, 1702, 3007, 3030, 3092, 3129, 3147, 3168, 3168, 3170, 3174, 3186, 3186, 3195, 3199, 3208, 3237
Zero-point energy: 679.0 kJ/mol
Entropy at 298.15 K (vibrations below 60 cm^-1 counted as 60): 494.2 J/(mol K)
Rotational constants (GHz): 0.807, 0.404, 0.322

31
C15H15N
C 0.693 0.963 -2.425
C -0.186 0.105 -1.904
C -0.803 -0.995 -2.717
C -0.649 0.160 -0.459
C -0.229 -1.072 0.323
C 0.983 -1.717 0.081
C 1.363 -2.817 0.844
C 0.535 -3.286 1.858
C -0.677 -2.649 2.105
C -1.053 -1.551 1.340
C -0.247 1.440 0.243
C -1.025 2.586 0.095
C -0.636 3.762 0.721
N 0.464 3.875 1.472
C 1.204 2.774 1.610
C 0.896 1.549 1.028
H 0.987 0.881 -3.462
H 1.128 1.764 -1.844
H -0.592 -1.971 -2.279
H -1.889 -0.885 -2.743
H -0.430 -0.984 -3.739
H -1.744 0.152 -0.488
H 1.628 -1.358 -0.711
H 2.305 -3.309 0.643
H 0.830 -4.142 2.448
H -1.328 -3.007 2.889
H -1.996 -1.056 1.537
H -1.925 2.564 -0.505
H -1.235 4.657 0.617
H 2.091 2.873 2.223
H 1.537 0.695 1.198

## CS(=O)(=O)c1ccc(Cl)[nH]1, C5H6ClNO2S

Harmonic vibrations (cm^-1): 48, 97, 120, 211, 218, 266, 306, 334, 336, 445, 501, 510, 544, 584, 627, 661, 782, 796, 880, 952, 968, 979, 989, 1057, 1122, 1181, 1254, 1278, 1355, 1384, 1423, 1436, 1460, 1462, 1482, 1577, 3060, 3165, 3178, 3262, 3277, 3642
Zero-point energy: 294.3 kJ/mol
Entropy at 298.15 K (vibrations below 60 cm^-1 counted as 60): 409.5 J/(mol K)
Rotational constants (GHz): 2.489, 0.538, 0.491

16
C5H6ClNO2S
C 1.880 0.131 1.540
S 0.148 0.470 1.587
O -0.428 -0.372 2.587
O -0.013 1.896 1.620
C -0.440 -0.036 0.036
C -0.799 -1.275 -0.445
C -1.185 -1.099 -1.796
C -1.043 0.241 -2.074
Cl -1.371 1.101 -3.506
N -0.580 0.884 -0.972
H 2.329 0.682 0.719
H 2.026 -0.939 1.426
H 2.279 0.473 2.493
H -0.793 -2.189 0.121
H -1.533 -1.847 -2.486
H -0.477 1.878 -0.851